# Enthalpies of isomers of C13H19N3O3S (calculated, gas phase, 298.15 K, machine-learned potential, ±1.3 kJ/mol)

isomer: ΔH relative to the lowest isomer listed (kJ/mol)
CS[C@@H]1CN[C@H](N(C)C(=O)O)C[C@@H]1Oc1ccccn1: 3.0
CS[C@@H]1CN[C@@H](N(C)C(=O)O)C[C@H]1Oc1ccccn1: 2.0
CS[C@@H]1CN[C@@H](N(C)C(=O)O)C[C@@H]1Oc1ccccn1: 0.1
CS[C@@H]1CN[C@H](N(C)C(=O)O)C[C@H]1Oc1ccccn1: 0.0